Geometry, calculated (gas phase, Å, at the energy minimum)

43
C15H20N4O3S
H 2.73 4.83 0.28
H -0.83 1.57 1.29
O 2.23 -4.70 -1.95
N -5.37 0.17 1.09
H -4.51 2.04 0.97
H 3.52 -5.74 -3.23
C -4.55 1.14 0.37
O 0.81 2.07 0.42
H 1.86 3.11 1.87
C -3.13 0.72 0.01
C 2.38 -3.46 -1.42
C -0.35 -0.20 -0.72
C 1.39 3.30 0.91
H 0.53 3.95 1.04
H 4.34 -0.07 1.83
C -2.86 -0.60 -0.75
O -1.42 1.08 1.87
S 1.06 -2.93 -0.42
C -1.54 -0.76 0.06
C 3.39 -0.15 1.32
H -3.58 -1.37 -0.50
C 2.94 -1.36 0.85
H -0.24 -0.80 -1.63
H -0.55 0.82 -1.04
H -5.44 -0.70 0.58
H -2.64 1.55 -0.51
C 3.37 -4.83 -2.68
H -5.08 1.40 -0.55
H -2.76 -0.54 -1.84
H 1.89 4.03 -1.05
C -2.18 0.20 1.10
H -2.75 -0.41 1.81
H -4.96 -0.05 1.99
N 4.14 -3.80 -2.61
C 1.54 0.93 0.56
C 0.96 -0.24 0.01
N 2.69 1.00 1.18
N 3.48 -2.88 -1.77
C 1.72 -1.39 0.17
H 3.22 3.21 -0.22
H 3.53 -2.25 0.97
C 2.37 3.87 -0.09
H -1.32 -1.76 0.42

Structure: CCOc1nccc(Sc2nnco2)c1C[C@@H]1C[C@@H](CN)[C@@H]1O

43
C15H20N4O3S
O -1.49 -0.39 -1.55
H 1.67 1.69 -0.74
H -0.37 2.46 4.66
S 3.22 2.06 1.41
C 0.33 -1.92 -1.96
H 1.02 -0.05 -2.85
H -2.20 -2.87 -2.36
C 3.74 -1.67 1.21
C -0.46 -1.11 -0.90
N 4.26 -1.40 0.06
C -0.42 -2.37 -3.20
H -3.95 0.11 -0.25
H -3.30 2.44 1.64
C 0.50 1.59 1.02
O -1.82 1.33 0.72
H -1.17 -4.12 -2.46
H 1.41 -0.75 0.10
C 1.22 2.23 3.24
H -0.85 -1.64 -0.03
C 1.32 -0.74 -2.06
H 2.38 -0.97 -2.16
H 0.28 -2.82 -3.90
N -1.11 1.91 2.81
C -0.81 1.62 1.56
C -4.11 1.12 0.13
C -0.10 2.22 3.64
O 3.28 -0.59 1.87
H 3.63 -2.64 1.67
H 2.01 2.47 3.94
C 3.56 0.41 0.99
H 0.80 -2.77 -1.47
C 0.74 1.24 -0.42
H -3.26 0.74 2.08
C 0.83 -0.26 -0.68
H -0.84 -1.49 -3.69
N -1.51 -3.31 -2.95
N 4.14 -0.01 -0.09
H -1.78 0.28 -0.92
C -3.16 1.43 1.25
H -3.99 1.82 -0.69
C 1.51 1.91 1.91
H -0.06 1.65 -1.04
H -5.13 1.18 0.49

Structure: CCOc1nccc(Sc2nnco2)c1C[C@@H]1C[C@H](CN)[C@@H]1O

43
C15H20N4O3S
N 2.90 1.01 -3.70
C 2.94 -0.44 0.97
C -0.11 1.85 1.36
C 2.97 1.46 -1.59
H -2.76 1.35 -1.73
H 0.18 0.80 -1.24
N 2.29 1.71 -2.66
C -1.96 0.66 -1.45
N 1.28 -1.53 2.31
C -1.99 0.42 0.08
H -1.79 2.56 0.25
C 0.53 -0.45 2.20
H -3.91 -0.70 -2.69
H -2.48 -2.17 2.00
O -0.44 2.62 -2.00
N -3.15 -1.27 -2.34
H 0.43 2.79 1.19
C 2.12 0.68 0.85
O -0.65 -0.40 2.84
O 4.02 0.63 -1.84
C -0.68 1.48 -1.21
H -1.43 -0.49 0.32
S 2.70 2.13 -0.01
H -0.63 1.95 2.32
H 3.92 -0.46 0.52
H -2.07 -3.44 3.16
C -1.90 -0.51 -2.39
C -1.09 -1.58 3.53
H -1.09 -1.18 -2.06
C -1.13 1.69 0.24
C -1.67 -2.60 2.59
C 0.87 0.71 1.46
H -1.84 -1.21 4.22
H 3.07 -2.41 1.80
H 0.42 2.52 -2.42
C 3.89 0.40 -3.16
H -2.95 0.38 0.58
H -3.10 -2.07 -2.96
H -1.63 -0.15 -3.39
H 4.60 -0.25 -3.64
H -0.90 -2.98 1.91
H -0.25 -1.99 4.10
C 2.47 -1.52 1.69

Structure: CCOc1nccc(Sc2nnco2)c1C[C@@H]1C[C@H](CN)[C@H]1O

22
C7H13NO
C -0.42 -0.17 0.01
C -0.93 0.49 2.47
H 1.23 -1.02 -2.81
H -1.49 -0.39 -0.01
H -0.98 1.82 -0.77
H -1.42 -1.65 2.13
H 2.03 -0.09 -1.53
C 0.00 -0.09 1.45
H -0.02 -1.38 3.26
H 1.03 -1.81 -0.17
C 0.34 -1.25 -0.80
H -0.36 -1.96 -1.24
H 0.73 1.63 -0.35
H -0.52 1.09 3.27
H -1.91 0.81 2.13
C 1.06 -0.47 -1.88
H 0.34 1.84 -3.57
N 0.15 0.65 -2.11
C -0.64 -0.98 2.47
H 1.06 0.12 1.60
C -0.15 1.12 -0.76
O 0.87 1.69 -2.79

Structure: ON1CC[C@@H](C2CC2)C1